Conformers, computed (gas phase, atoms numbered as in the SMILES, hydrogens last, ±0.4 kJ/mol):

CS(=O)(=O)[C@H]1C[C@@H](NC(F)F)[C@H]2CC[C@H]2N1:

conformer	shape	ΔE (kJ/mol)
1	C1-S2-C5-C6 -57°; C6-C7-N8-C9 -179°; C7-N8-C9-F10 177°; S2 on C5 equatorial; N8 on C7 equatorial; C13 on C12 axial; C14 on C15 axial	0.00
2	C1-S2-C5-C6 173°; C6-C7-N8-C9 -66°; C7-N8-C9-F10 -177°; S2 on C5 equatorial; N8 on C7 equatorial; C13 on C12 axial; C14 on C15 axial	1.33
3	C1-S2-C5-C6 -55°; C6-C7-N8-C9 -80°; C7-N8-C9-F10 55°; S2 on C5 equatorial; N8 on C7 equatorial; C13 on C12 axial; C14 on C15 axial	1.56
4	C1-S2-C5-C6 174°; C6-C7-N8-C9 -161°; C7-N8-C9-F10 -80°; S2 on C5 equatorial; N8 on C7 equatorial; C13 on C12 axial; C14 on C15 axial	8.58

CN(C)[C@H](C[C@H]1CCc2ccncc2C1)[C@H](NN)c1cscn1:

conformer	shape	ΔE (kJ/mol)
1	C1-N2-C4-C5 77°; N2-C4-C5-C6 49°; C4-C5-C6-C7 63°; N2-C4-C16-N17 -53°; C4-C16-N17-N18 176°	0.00
2	C1-N2-C4-C5 -74°; N2-C4-C5-C6 149°; C4-C5-C6-C7 -177°; N2-C4-C16-N17 -50°; C4-C16-N17-N18 81°	2.47
3	C1-N2-C4-C5 -74°; N2-C4-C5-C6 120°; C4-C5-C6-C7 -64°; N2-C4-C16-N17 -48°; C4-C16-N17-N18 167°; hydrogen bond N17-H···N2 2.20 Å	13.79
4	C1-N2-C4-C5 68°; N2-C4-C5-C6 48°; C4-C5-C6-C7 58°; N2-C4-C16-N17 -118°; C4-C16-N17-N18 -65°; hydrogen bond N18-H···N23 2.16 Å	14.63
5	C1-N2-C4-C5 76°; N2-C4-C5-C6 53°; C4-C5-C6-C7 -82°; N2-C4-C16-N17 -56°; C4-C16-N17-N18 -59°	18.28

CN(C)[C@H](C[C@@H]1CCc2ccncc2C1)[C@H](NN)c1cscn1:

conformer	shape	ΔE (kJ/mol)
1	C1-N2-C4-C5 -147°; N2-C4-C5-C6 78°; C4-C5-C6-C7 58°; N2-C4-C16-N17 -52°; C4-C16-N17-N18 178°	0.00
2	C1-N2-C4-C5 76°; N2-C4-C5-C6 151°; C4-C5-C6-C7 -57°; N2-C4-C16-N17 -53°; C4-C16-N17-N18 -68°; hydrogen bond N18-H···N23 2.16 Å	0.82
3	C1-N2-C4-C5 -150°; N2-C4-C5-C6 53°; C4-C5-C6-C7 180°; N2-C4-C16-N17 -53°; C4-C16-N17-N18 177°	1.23
4	C1-N2-C4-C5 48°; N2-C4-C5-C6 178°; C4-C5-C6-C7 -59°; N2-C4-C16-N17 77°; C4-C16-N17-N18 144°	4.26
5	C1-N2-C4-C5 -177°; N2-C4-C5-C6 -66°; C4-C5-C6-C7 -161°; N2-C4-C16-N17 -176°; C4-C16-N17-N18 -88°	5.85

S[C@@H]1CC[C@H](S)CC1:

conformer	shape	ΔE (kJ/mol)
1	H9-S1-C2-C3 63°; C4-C5-S6-H16 175°; S1 on C2 equatorial; S6 on C5 axial	0.00
2	H9-S1-C2-C3 64°; C4-C5-S6-H16 -64°; S1 on C2 equatorial; S6 on C5 axial	0.69
3	H9-S1-C2-C3 -176°; C4-C5-S6-H16 178°; S1 on C2 axial; S6 on C5 equatorial	2.08
4	H9-S1-C2-C3 -173°; C4-C5-S6-H16 65°	21.45
5	H9-S1-C2-C3 -173°; C4-C5-S6-H16 -67°	23.05